Calculated conformers (isolated molecules, atoms numbered as in the SMILES, hydrogens last, ±0.004 eV):

C[S@@](=O)N[C@H](CC#N)C(=O)O:

conformer  shape                                                                                                                          relative energy (eV)
1          C1-S2-N4-C5 -179°; S2-N4-C5-C6 -142°; N4-C5-C6-C7 59°; N4-C5-C9-O10 133°; C5-C9-O11-H19 -1°; hydrogen bond O11-H···O3 1.75 Å   0.000
2          C1-S2-N4-C5 -180°; S2-N4-C5-C6 -146°; N4-C5-C6-C7 -54°; N4-C5-C9-O10 142°; C5-C9-O11-H19 -4°; hydrogen bond O11-H···O3 1.73 Å  0.008
3          C1-S2-N4-C5 -97°; S2-N4-C5-C6 -172°; N4-C5-C6-C7 57°; N4-C5-C9-O10 102°; C5-C9-O11-H19 10°; hydrogen bond O11-H···O3 1.73 Å    0.090
4          C1-S2-N4-C5 -179°; S2-N4-C5-C6 -149°; N4-C5-C6-C7 -58°; N4-C5-C9-O10 -163°; C5-C9-O11-H19 178°                                 0.126
5          C1-S2-N4-C5 180°; S2-N4-C5-C6 63°; N4-C5-C6-C7 59°; N4-C5-C9-O10 -8°; C5-C9-O11-H19 177°                                       0.193

[N-]=[N+]=N/C=C/Oc1ccccc1:

conformer  shape                                                 relative energy (eV)
1          N2-N3-C4-C5 178°; C4-C5-O6-C7 144°; C5-O6-C7-C8 -23°  0.000
2          N2-N3-C4-C5 179°; C4-C5-O6-C7 0°; C5-O6-C7-C8 92°     0.042

[N-]=[N+]=N/C=C\Oc1ccccc1:

conformer  shape                                                 relative energy (eV)
1          N2-N3-C4-C5 4°; C4-C5-O6-C7 -148°; C5-O6-C7-C8 -158°  0.000
2          N2-N3-C4-C5 179°; C4-C5-O6-C7 -152°; C5-O6-C7-C8 28°  0.035

OB(O)c1ncnc(Cc2ccncn2)n1:

conformer  shape                                                                                             relative energy (eV)
1          H17-O1-B2-O3 180°; O1-B2-O3-H18 -180°; O1-B2-C4-N5 180°; N7-C8-C9-C10 -131°; C8-C9-C10-C11 -129°  0.000
2          H17-O1-B2-O3 179°; O1-B2-O3-H18 -179°; O1-B2-C4-N5 1°; N7-C8-C9-C10 66°; C8-C9-C10-C11 -104°      0.005
3          H17-O1-B2-O3 -180°; O1-B2-O3-H18 179°; O1-B2-C4-N5 0°; N7-C8-C9-C10 -61°; C8-C9-C10-C11 90°       0.005
4          H17-O1-B2-O3 180°; O1-B2-O3-H18 -180°; O1-B2-C4-N5 179°; N7-C8-C9-C10 102°; C8-C9-C10-C11 81°     0.021

C=Cc1c[nH]c2cc(C(=O)O)ccc12:

conformer  shape                                                    relative energy (eV)
1          C1-C2-C3-C4 180°; C7-C8-C9-O10 -1°; C8-C9-O11-H21 180°   0.000
2          C1-C2-C3-C4 177°; C7-C8-C9-O10 179°; C8-C9-O11-H21 180°  0.007
3          C1-C2-C3-C4 0°; C7-C8-C9-O10 0°; C8-C9-O11-H21 180°      0.030
4          C1-C2-C3-C4 -168°; C7-C8-C9-O10 -16°; C8-C9-O11-H21 -6°  0.242
5          C1-C2-C3-C4 5°; C7-C8-C9-O10 17°; C8-C9-O11-H21 6°       0.272

O/N=C\ONc1ncc2cnc3c(c2n1)CC3:

conformer  shape                                                                                                       relative energy (eV)
1          H18-O1-N2-C3 -180°; N2-C3-O4-N5 179°; C3-O4-N5-C6 100°; O4-N5-C6-N7 152°                                    0.000
2          H18-O1-N2-C3 180°; N2-C3-O4-N5 179°; C3-O4-N5-C6 105°; O4-N5-C6-N7 -40°                                     0.027
3          H18-O1-N2-C3 -22°; N2-C3-O4-N5 120°; C3-O4-N5-C6 -107°; O4-N5-C6-N7 -161°; hydrogen bond O1-H···N15 1.99 Å  0.039
4          H18-O1-N2-C3 6°; N2-C3-O4-N5 -166°; C3-O4-N5-C6 103°; O4-N5-C6-N7 -38°                                      0.127